# Calculated bond lengths and angles (isolated molecules, atoms numbered as in the SMILES, hydrogens last)

## OCC[P@@H]CF

| bond | length (Å) |
| --- | --- |
| O1-C2 | 1.412 |
| C2-C3 | 1.526 |
| C3-P4 | 1.844 |
| P4-C5 | 1.840 |
| C5-F6 | 1.402 |

| angle | value (degrees) |
| --- | --- |
| O1-C2-C3 | 113.2 |
| C2-C3-P4 | 119.2 |
| C3-P4-C5 | 103.3 |
| P4-C5-F6 | 114.7 |

## OCC[P@@H]COc1ccccc1

| bond | length (Å) |
| --- | --- |
| O1-C2 | 1.409 |
| C2-C3 | 1.524 |
| C3-P4 | 1.846 |
| P4-C5 | 1.842 |
| C5-O6 | 1.424 |
| O6-C7 | 1.374 |
| C7:C8 | 1.390 |
| C8:C9 | 1.395 |
| C9:C10 | 1.386 |
| C10:C11 | 1.394 |
| C11:C12 | 1.385 |
| C12:C7 | 1.394 |

| angle | value (degrees) |
| --- | --- |
| O1-C2-C3 | 113.6 |
| C2-C3-P4 | 120.4 |
| C3-P4-C5 | 105.8 |
| P4-C5-O6 | 113.9 |
| C5-O6-C7 | 117.3 |
| O6-C7-C8 | 124.1 |
| O6-C7-C12 | 115.3 |
| C8-C7-C12 | 120.5 |
| C7-C8-C9 | 119.0 |
| C8-C9-C10 | 120.9 |
| C9-C10-C11 | 119.4 |
| C10-C11-C12 | 120.5 |
| C11-C12-C7 | 119.7 |

## OCC[P@@H]CS

| bond | length (Å) |
| --- | --- |
| O1-C2 | 1.413 |
| C2-C3 | 1.524 |
| C3-P4 | 1.849 |
| P4-C5 | 1.852 |
| C5-S6 | 1.816 |

| angle | value (degrees) |
| --- | --- |
| O1-C2-C3 | 113.1 |
| C2-C3-P4 | 115.0 |
| C3-P4-C5 | 103.6 |
| P4-C5-S6 | 112.4 |

## OCC[P@@H]Cc1ccc(Cl)cc1

| bond | length (Å) |
| --- | --- |
| O1-C2 | 1.426 |
| C2-C3 | 1.521 |
| C3-P4 | 1.848 |
| P4-C5 | 1.863 |
| C5-C6 | 1.497 |
| C6:C7 | 1.396 |
| C7:C8 | 1.389 |
| C8:C9 | 1.389 |
| C9-Cl10 | 1.733 |
| C9:C11 | 1.387 |
| C11:C12 | 1.391 |
| C12:C6 | 1.395 |

| angle | value (degrees) |
| --- | --- |
| O1-C2-C3 | 112.1 |
| C2-C3-P4 | 111.7 |
| C3-P4-C5 | 103.3 |
| P4-C5-C6 | 115.7 |
| C5-C6-C7 | 120.7 |
| C5-C6-C12 | 120.7 |
| C7-C6-C12 | 118.5 |
| C6-C7-C8 | 121.2 |
| C7-C8-C9 | 119.1 |
| C8-C9-Cl10 | 119.5 |
| C8-C9-C11 | 121.0 |
| Cl10-C9-C11 | 119.6 |
| C9-C11-C12 | 119.2 |
| C11-C12-C6 | 121.0 |

## OC[P@@H]CBr

| bond | length (Å) |
| --- | --- |
| O1-C2 | 1.409 |
| C2-P3 | 1.854 |
| P3-C4 | 1.832 |
| C4-Br5 | 1.964 |

| angle | value (degrees) |
| --- | --- |
| O1-C2-P3 | 117.4 |
| C2-P3-C4 | 102.9 |
| P3-C4-Br5 | 118.6 |

## OC[P@@H]OC(F)(F)F

| bond | length (Å) |
| --- | --- |
| O1-C2 | 1.410 |
| C2-P3 | 1.835 |
| P3-O4 | 1.698 |
| O4-C5 | 1.342 |
| C5-F6 | 1.332 |
| C5-F7 | 1.322 |
| C5-F8 | 1.337 |

| angle | value (degrees) |
| --- | --- |
| O1-C2-P3 | 114.9 |
| C2-P3-O4 | 96.0 |
| P3-O4-C5 | 118.6 |
| O4-C5-F6 | 112.4 |
| O4-C5-F7 | 108.6 |
| O4-C5-F8 | 112.1 |
| F6-C5-F7 | 108.3 |
| F6-C5-F8 | 107.1 |
| F7-C5-F8 | 108.1 |